## Vibrations (computed, gas phase, harmonic)

### O=S(=O)(N[C@@H]1N[C@@H]2CC[C@H]2C[C@@H]1NO)c1nccs1, C10H16N4O3S2

Harmonic vibrations (cm^-1): 21, 33, 57, 71, 88, 107, 154, 159, 185, 207, 236, 264, 287, 293, 318, 327, 342, 374, 376, 405, 456, 497, 505, 534, 550, 558, 592, 612, 635, 654, 674, 726, 749, 780, 788, 828, 856, 887, 895, 909, 912, 938, 948, 954, 986, 1001, 1035, 1063, 1072, 1079, 1095, 1113, 1137, 1154, 1172, 1182, 1186, 1197, 1210, 1221, 1231, 1236, 1262, 1274, 1286, 1305, 1326, 1339, 1352, 1353, 1366, 1399, 1404, 1420, 1430, 1447, 1457, 1489, 1491, 1495, 1500, 1514, 1521, 2919, 3018, 3026, 3044, 3071, 3073, 3080, 3108, 3133, 3143, 3235, 3262, 3456, 3502, 3578, 3836
Zero-point energy: 736 kJ/mol
Entropy at 298.15 K (vibrations below 60 cm^-1 counted as 60): 560.4 J/(mol K)
Rotational constants (GHz): 0.542, 0.201, 0.168

### O=S(=O)(N[C@@H]1N[C@@H]2CC[C@H]2C[C@H]1NO)c1nccs1, C10H16N4O3S2

Harmonic vibrations (cm^-1): 21, 43, 80, 96, 100, 118, 148, 168, 176, 246, 254, 257, 278, 310, 330, 333, 361, 372, 407, 448, 506, 519, 542, 554, 562, 599, 619, 640, 652, 667, 680, 715, 751, 783, 805, 828, 854, 868, 894, 908, 910, 926, 937, 967, 974, 1006, 1036, 1053, 1078, 1094, 1108, 1124, 1138, 1147, 1161, 1178, 1184, 1194, 1196, 1217, 1230, 1236, 1262, 1272, 1291, 1300, 1324, 1350, 1354, 1376, 1387, 1397, 1423, 1429, 1439, 1442, 1451, 1485, 1491, 1502, 1514, 1523, 1539, 2916, 2931, 3026, 3032, 3039, 3071, 3075, 3099, 3133, 3144, 3235, 3263, 3476, 3498, 3508, 3637
Zero-point energy: 737 kJ/mol
Entropy at 298.15 K (vibrations below 60 cm^-1 counted as 60): 547.0 J/(mol K)
Rotational constants (GHz): 0.527, 0.216, 0.200

### O=S(=O)(N[C@@H]1N[C@@H]2CCCC[C@H]2S1)c1nnon1, C8H13N5O3S2

Harmonic vibrations (cm^-1): 23, 36, 56, 73, 94, 147, 156, 168, 198, 231, 283, 313, 321, 335, 346, 370, 399, 427, 449, 476, 483, 506, 551, 566, 612, 646, 655, 692, 740, 765, 777, 815, 843, 857, 881, 912, 922, 931, 960, 990, 1014, 1044, 1063, 1066, 1071, 1082, 1123, 1132, 1143, 1167, 1202, 1223, 1236, 1252, 1256, 1274, 1299, 1324, 1341, 1357, 1374, 1375, 1387, 1389, 1401, 1411, 1437, 1456, 1465, 1492, 1493, 1498, 1508, 1546, 2969, 3026, 3030, 3032, 3039, 3041, 3086, 3088, 3092, 3097, 3108, 3555, 3572
Zero-point energy: 626 kJ/mol
Entropy at 298.15 K (vibrations below 60 cm^-1 counted as 60): 532.4 J/(mol K)
Rotational constants (GHz): 0.557, 0.299, 0.227

### O=S(=O)(N[C@@H]1N[C@H]2CCCC[C@@H]2S1)c1nnon1, C8H13N5O3S2

Harmonic vibrations (cm^-1): 23, 27, 28, 55, 91, 152, 164, 170, 202, 237, 290, 303, 327, 337, 353, 369, 399, 422, 446, 460, 486, 515, 553, 565, 631, 653, 661, 680, 740, 748, 767, 817, 848, 863, 894, 916, 938, 944, 959, 981, 997, 1040, 1068, 1069, 1078, 1084, 1122, 1137, 1146, 1163, 1205, 1218, 1242, 1249, 1254, 1272, 1297, 1323, 1338, 1350, 1368, 1374, 1385, 1388, 1400, 1411, 1439, 1451, 1462, 1492, 1494, 1499, 1509, 1533, 2946, 3028, 3033, 3038, 3039, 3057, 3083, 3085, 3087, 3092, 3097, 3523, 3580
Zero-point energy: 625 kJ/mol
Entropy at 298.15 K (vibrations below 60 cm^-1 counted as 60): 534.5 J/(mol K)
Rotational constants (GHz): 0.859, 0.183, 0.168

### O=S(=O)(N[C@@H]1NC[C@@H]2CCCC[C@@]23CC[C@@H]13)C1CCCCCC1, C18H32N2O2S

Harmonic vibrations (cm^-1): 22, 28, 35, 61, 80, 102, 123, 133, 158, 200, 208, 220, 237, 250, 268, 287, 295, 312, 329, 338, 356, 360, 377, 406, 419, 431, 437, 468, 490, 492, 516, 522, 550, 568, 585, 601, 630, 696, 701, 743, 765, 818, 829, 842, 850, 857, 861, 870, 880, 892, 909, 930, 935, 955, 959, 960, 973, 981, 989, 999, 1003, 1021, 1037, 1038, 1045, 1062, 1094, 1101, 1105, 1114, 1134, 1137, 1145, 1149, 1159, 1166, 1174, 1186, 1190, 1203, 1212, 1228, 1233, 1244, 1254, 1258, 1263, 1266, 1279, 1285, 1291, 1298, 1312, 1318, 1325, 1338, 1341, 1346, 1358, 1368, 1373, 1376, 1380, 1386, 1386, 1393, 1394, 1398, 1400, 1403, 1404, 1420, 1451, 1482, 1488, 1490, 1491, 1492, 1494, 1498, 1498, 1502, 1508, 1508, 1511, 1513, 1514, 2945, 2952, 3000, 3005, 3011, 3014, 3018, 3021, 3022, 3029, 3030, 3040, 3043, 3046, 3057, 3057, 3064, 3064, 3069, 3070, 3072, 3074, 3075, 3081, 3083, 3089, 3090, 3107, 3110, 3132, 3511, 3552
Zero-point energy: 1303 kJ/mol
Entropy at 298.15 K (vibrations below 60 cm^-1 counted as 60): 621.8 J/(mol K)
Rotational constants (GHz): 0.588, 0.117, 0.111

### O=S(=O)(N[C@@H]1NCCCO1)[C@H]1Cc2ccccc21, C12H16N2O3S

Harmonic vibrations (cm^-1): 29, 38, 57, 72, 95, 111, 197, 208, 244, 254, 274, 282, 318, 347, 398, 406, 460, 461, 483, 498, 544, 562, 570, 596, 614, 649, 656, 720, 728, 771, 813, 815, 866, 888, 901, 912, 920, 944, 950, 961, 983, 1001, 1003, 1014, 1018, 1094, 1103, 1111, 1118, 1144, 1153, 1168, 1172, 1185, 1193, 1208, 1222, 1233, 1240, 1261, 1274, 1307, 1309, 1342, 1360, 1366, 1379, 1401, 1408, 1423, 1455, 1470, 1478, 1494, 1495, 1497, 1508, 1519, 1643, 1650, 2960, 2982, 2994, 3057, 3080, 3102, 3111, 3122, 3125, 3141, 3179, 3191, 3200, 3206, 3537, 3561
Zero-point energy: 733 kJ/mol
Entropy at 298.15 K (vibrations below 60 cm^-1 counted as 60): 524.4 J/(mol K)
Rotational constants (GHz): 0.648, 0.278, 0.224